Computed conformers (gas phase, atoms numbered as in the SMILES, hydrogens last, ±0.1 kcal/mol):

**O=[N+]([O-])c1ccc(/C(CCCl)=N\O)cc1**

conformer: shape | ΔE (kcal/mol)
- 1: O1-N2-C4-C5 -1°; C6-C7-C8-C9 -120°; C7-C8-C9-C10 56°; C8-C9-C10-Cl11 60°; C8-N12-O13-H22 179° | 0.00
- 2: O1-N2-C4-C5 1°; C6-C7-C8-C9 129°; C7-C8-C9-C10 -67°; C8-C9-C10-Cl11 177°; C8-N12-O13-H22 -177° | 0.50
- 3: O1-N2-C4-C5 180°; C6-C7-C8-C9 -128°; C7-C8-C9-C10 89°; C8-C9-C10-Cl11 -65°; C8-N12-O13-H22 176° | 1.13
- 4: O1-N2-C4-C5 1°; C6-C7-C8-C9 -51°; C7-C8-C9-C10 -92°; C8-C9-C10-Cl11 63°; C8-N12-O13-H22 -176° | 1.14

**Nc1cc(OC(F)(F)F)c(C(=O)O)c2nc(C=O)ccc12**

- 1: H22-N1-C2-C3 150°; C3-C4-O5-C6 -79°; C4-O5-C6-F7 -163°; C4-C10-C11-O12 -11°; C10-C11-O13-H25 8°; hydrogen bond O13-H···N15 1.70 Å | 0.00
- 2: H22-N1-C2-C3 14°; C3-C4-O5-C6 68°; C4-O5-C6-F7 46°; C4-C10-C11-O12 67°; C10-C11-O13-H25 -179° | 1.46
- 3: H22-N1-C2-C3 15°; C3-C4-O5-C6 64°; C4-O5-C6-F7 44°; C4-C10-C11-O12 -108°; C10-C11-O13-H25 -179° | 1.56
- 4: H22-N1-C2-C3 16°; C3-C4-O5-C6 0°; C4-O5-C6-F7 180°; C4-C10-C11-O12 -88°; C10-C11-O13-H25 180° | 1.89

**OC[C@H]1CS[C@@H](F)C1**

- 1: H9-O1-C2-C3 84°; O1-C2-C3-C4 -163° | 0.00
- 2: H9-O1-C2-C3 -171°; O1-C2-C3-C4 68° | 0.21
- 3: H9-O1-C2-C3 -61°; O1-C2-C3-C4 -41° | 0.52
- 4: H9-O1-C2-C3 166°; O1-C2-C3-C4 -179° | 0.73
- 5: H9-O1-C2-C3 69°; O1-C2-C3-C4 65° | 0.83